Relaxed molecules, computed positions (pm). Atoms in the order of the SMILES, hydrogens last

C[Si](C)(C)/C=C/OCC=O

atom x y z
C1 -157.5 -209.2 -87.9
Si2 -12.2 -92.5 -100.4
C3 146.4 -190.5 -88.8
C4 -18.4 -0.5 -262.8
C5 -18.9 28.9 40.1
C6 -26.0 161.0 19.7
O7 -31.0 260.4 112.5
C8 -27.8 218.4 247.2
C9 108.5 165.0 286.0
O10 127.6 101.4 386.4
H11 -157.3 -262.0 7.6
H12 -251.9 -155.2 -95.8
H13 -154.6 -284.1 -167.3
H14 233.4 -125.8 -99.9
H15 151.0 -266.8 -166.6
H16 154.3 -240.8 7.6
H17 -14.8 -71.2 -345.9
H18 -110.3 57.4 -272.9
H19 66.1 67.5 -273.9
H20 -16.6 -9.3 141.7
H21 -28.6 204.7 -79.2
H22 -104.5 143.9 268.7
H23 -47.6 307.3 306.9
H24 190.4 191.6 216.9

Bonds of each atom but hydrogen, with their lengths:
C1: Si2 186.8, H11 109.1, H12 109.0, H13 109.2
Si2: C1 186.8, C3 186.8, C4 186.8, C5 185.8
C3: Si2 186.8, H14 109.0, H15 109.1, H16 109.0
C4: Si2 186.8, H17 109.2, H18 109.1, H19 109.0
C5: Si2 185.8, C6 133.9, H20 108.6
C6: C5 133.9, O7 136.1, H21 108.2
O7: C6 136.1, C8 141.1
C8: O7 141.1, C9 151.4, H22 109.1, H23 108.9
C9: C8 151.4, O10 120.4, H24 110.4
O10: C9 120.4

C5=C6 E: Si2 and O7 on opposite sides

N#Cc1ccc(CSSCO)cc1

atom x y z
N1 -125.0 227.5 -397.3
C2 -72.2 173.2 -309.7
C3 -6.5 106.0 -201.3
C4 44.7 179.6 -94.5
C5 108.0 113.9 10.1
C6 120.6 -24.9 9.6
C7 181.9 -95.3 126.2
S8 58.0 -174.2 235.2
S9 -58.5 -19.2 296.0
C10 -189.0 -21.6 167.4
O11 -255.7 -143.5 158.0
C12 69.5 -97.5 -98.3
C13 6.3 -33.2 -203.4
H14 34.5 287.2 -94.0
H15 146.9 170.6 93.5
H16 244.8 -178.6 94.2
H17 241.9 -27.5 186.6
H18 -144.2 8.4 72.7
H19 -260.6 53.6 200.0
H20 -190.2 -210.1 134.4
H21 78.3 -205.3 -98.9
H22 -33.4 -89.2 -286.7

Bonds of each atom but hydrogen, with their lengths:
N1: C2 115.8
C2: N1 115.8, C3 143.5
C3: C2 143.5, C4 139.4, C13 139.8
C4: C3 139.4, C5 138.8, H14 108.1
C5: C4 138.8, C6 139.4, H15 108.1
C6: C5 139.4, C7 149.4, C12 139.7
C7: C6 149.4, S8 182.9, H16 109.2, H17 108.8
S8: C7 182.9, S9 203.2
S9: S8 203.2, C10 183.2
C10: S9 183.2, O11 139.3, H18 109.0, H19 108.8
O11: C10 139.3, H20 96.3
C12: C6 139.7, C13 138.5, H21 108.2
C13: C3 139.8, C12 138.5, H22 107.9

C=C/C=C(\C(=O)C(F)(F)F)[Si](C)(C)C

atom x y z
C1 145.6 27.3 -364.6
C2 47.6 33.4 -273.5
C3 70.8 0.3 -133.9
C4 -19.4 1.6 -33.3
C5 -160.0 43.1 -52.2
O6 -254.8 -23.3 -17.2
C7 -193.2 184.5 -107.8
F8 -249.3 174.8 -228.7
F9 -85.7 262.4 -118.6
F10 -279.6 245.1 -27.2
Si11 23.0 -60.0 140.2
C12 208.9 -67.5 154.3
C13 -52.1 -228.4 166.2
C14 -47.5 62.3 261.9
H15 245.8 -2.3 -336.5
H16 127.7 51.7 -468.2
H17 -52.0 62.4 -304.4
H18 171.7 -32.7 -111.2
H19 255.0 28.5 131.1
H20 251.7 -143.1 88.3
H21 236.6 -94.0 256.5
H22 -31.2 -264.7 267.0
H23 -11.9 -300.5 95.1
H24 -160.0 -224.2 152.6
H25 -155.9 69.4 251.9
H26 -5.6 161.9 247.4
H27 -25.7 31.5 364.3

Bonds of each atom but hydrogen, with their lengths:
C1: C2 133.9, H15 108.2, H16 107.9
C2: C1 133.9, C3 145.3, H17 108.2
C3: C2 145.3, C4 135.1, H18 108.6
C4: C3 135.1, C5 147.8, Si11 188.9
C5: C4 147.8, O6 120.9, C7 155.5
O6: C5 120.9
C7: C5 155.5, F8 133.6, F9 133.2, F10 132.8
F8: C7 133.6
F9: C7 133.2
F10: C7 132.8
Si11: C4 188.9, C12 186.6, C13 186.2, C14 186.4
C12: Si11 186.6, H19 109.0, H20 109.1, H21 109.2
C13: Si11 186.2, H22 109.2, H23 108.9, H24 108.8
C14: Si11 186.4, H25 109.1, H26 109.0, H27 109.1

C3=C4 E: C2 and Si11 on opposite sides